Calculated conformers (gas phase, atoms numbered as in the SMILES, hydrogens last, machine-learned potential, ±0.4 kJ/mol)

NC(=O)[C@H]1O[C@@H]1Oc1ccccc1:

| conformer | shape | energy above the lowest (kJ/mol) |
| --- | --- | --- |
| 1 | H14-N1-C2-O3 -168°; N1-C2-C4-O5 -8°; O5-C6-O7-C8 88°; C6-O7-C8-C9 -21° | 0.0 |
| 2 | H14-N1-C2-O3 -171°; N1-C2-C4-O5 -5°; O5-C6-O7-C8 -166°; C6-O7-C8-C9 -164° | 4.6 |
| 3 | H14-N1-C2-O3 170°; N1-C2-C4-O5 144°; O5-C6-O7-C8 87°; C6-O7-C8-C9 162° | 13.2 |

Cc1cccc(/C=C/CC(N)=O)c1:

| conformer | shape | energy above the lowest (kJ/mol) |
| --- | --- | --- |
| 1 | C5-C6-C7-C8 12°; C7-C8-C9-C10 110°; C8-C9-C10-N11 -27°; C9-C10-N11-H24 -175° | 0.0 |
| 2 | C5-C6-C7-C8 172°; C7-C8-C9-C10 -109°; C8-C9-C10-N11 28°; C9-C10-N11-H24 177° | 0.0 |
| 3 | C5-C6-C7-C8 -11°; C7-C8-C9-C10 -110°; C8-C9-C10-N11 28°; C9-C10-N11-H24 -1° | 0.0 |
| 4 | C5-C6-C7-C8 -170°; C7-C8-C9-C10 -111°; C8-C9-C10-N11 29°; C9-C10-N11-H24 -3° | 0.0 |
| 5 | C5-C6-C7-C8 -165°; C7-C8-C9-C10 -110°; C8-C9-C10-N11 27°; C9-C10-N11-H24 -1° | 0.3 |

N[C@H]1C[C@H](B(O)O)[C@H](CCO)N1:

| conformer | shape | energy above the lowest (kJ/mol) |
| --- | --- | --- |
| 1 | H13-N1-C2-C3 179°; C3-C4-B5-O6 106°; C4-B5-O6-H19 2°; C4-B5-O7-H20 -3°; C4-C8-C9-C10 173°; hydrogen bond O7-H···N12 1.94 Å; hydrogen bond N12-H···O11 2.30 Å | 0.0 |
| 2 | H13-N1-C2-C3 -59°; C3-C4-B5-O6 139°; C4-B5-O6-H19 178°; C4-B5-O7-H20 -180°; C4-C8-C9-C10 175° | 23.6 |
| 3 | H13-N1-C2-C3 -60°; C3-C4-B5-O6 140°; C4-B5-O6-H19 179°; C4-B5-O7-H20 -179°; C4-C8-C9-C10 176° | 24.1 |
| 4 | H13-N1-C2-C3 -176°; C3-C4-B5-O6 -44°; C4-B5-O6-H19 179°; C4-B5-O7-H20 179°; C4-C8-C9-C10 174° | 25.5 |
| 5 | H13-N1-C2-C3 63°; C3-C4-B5-O6 137°; C4-B5-O6-H19 177°; C4-B5-O7-H20 -179°; C4-C8-C9-C10 64° | 26.2 |

N[C@H]1C[C@H](B(O)O)[C@@H](CCO)N1:

| conformer | shape | energy above the lowest (kJ/mol) |
| --- | --- | --- |
| 1 | H13-N1-C2-C3 -172°; C3-C4-B5-O6 -21°; C4-B5-O6-H19 5°; C4-B5-O7-H20 -1°; C4-C8-C9-C10 -67°; hydrogen bond O7-H···O11 1.81 Å | 0.0 |
| 2 | H13-N1-C2-C3 -163°; C3-C4-B5-O6 96°; C4-B5-O6-H19 3°; C4-B5-O7-H20 -3°; C4-C8-C9-C10 -178° | 12.0 |
| 3 | H13-N1-C2-C3 171°; C3-C4-B5-O6 -52°; C4-B5-O6-H19 -176°; C4-B5-O7-H20 175°; C4-C8-C9-C10 -54° | 16.4 |
| 4 | H13-N1-C2-C3 55°; C3-C4-B5-O6 129°; C4-B5-O6-H19 -179°; C4-B5-O7-H20 -177°; C4-C8-C9-C10 -54° | 18.7 |
| 5 | H13-N1-C2-C3 171°; C3-C4-B5-O6 -47°; C4-B5-O6-H19 -178°; C4-B5-O7-H20 178°; C4-C8-C9-C10 -176° | 22.0 |

N[C@H]1C[C@@H](B(O)O)[C@@H](CCO)N1:

| conformer | shape | energy above the lowest (kJ/mol) |
| --- | --- | --- |
| 1 | H13-N1-C2-C3 -165°; C3-C4-B5-O6 -148°; C4-B5-O6-H19 -179°; C4-B5-O7-H20 3°; C4-C8-C9-C10 -68°; hydrogen bond O7-H···N1 1.79 Å | 0.0 |
| 2 | H13-N1-C2-C3 -165°; C3-C4-B5-O6 -147°; C4-B5-O6-H19 -179°; C4-B5-O7-H20 2°; C4-C8-C9-C10 -66°; hydrogen bond O7-H···N1 1.80 Å | 1.4 |
| 3 | H13-N1-C2-C3 76°; C3-C4-B5-O6 35°; C4-B5-O6-H19 1°; C4-B5-O7-H20 2°; C4-C8-C9-C10 -70°; hydrogen bond O6-H···N1 1.81 Å | 19.7 |
| 4 | H13-N1-C2-C3 -178°; C3-C4-B5-O6 -166°; C4-B5-O6-H19 180°; C4-B5-O7-H20 -179°; C4-C8-C9-C10 -65° | 38.4 |
| 5 | H13-N1-C2-C3 -60°; C3-C4-B5-O6 -140°; C4-B5-O6-H19 -178°; C4-B5-O7-H20 179°; C4-C8-C9-C10 -64° | 40.9 |

O=[N+]([O-])c1ccc([C@H](O)Cc2ccccc2)cc1:

| conformer | shape | energy above the lowest (kJ/mol) |
| --- | --- | --- |
| 1 | O1-N2-C4-C5 -179°; C6-C7-C8-O9 19°; C7-C8-O9-H22 -174°; C7-C8-C10-C11 -179°; C8-C10-C11-C12 80° | 0.0 |
| 2 | O1-N2-C4-C5 -2°; C6-C7-C8-O9 37°; C7-C8-O9-H22 58°; C7-C8-C10-C11 -62°; C8-C10-C11-C12 -80° | 0.1 |
| 3 | O1-N2-C4-C5 -1°; C6-C7-C8-O9 -149°; C7-C8-O9-H22 57°; C7-C8-C10-C11 57°; C8-C10-C11-C12 79° | 2.1 |